A relaxed molecule, calculated positions (bohr). Atoms in the order of the SMILES, hydrogens last

C[Si](C)(C)CN(C=O)CC(N)=O

C1: at (3.075, -4.835, 2.170)
Si2: at (2.023, -1.689, 0.961)
C3: at (2.521, -1.465, -2.517)
C4: at (3.707, 0.871, 2.687)
C5: at (-1.515, -1.595, 1.625)
N6: at (-3.033, 0.240, 0.225)
C7: at (-4.959, -0.491, -1.262)
O8: at (-6.291, 0.949, -2.493)
C9: at (-2.622, 2.929, 0.631)
C10: at (-1.101, 4.223, -1.456)
N11: at (-2.219, 4.200, -3.742)
O12: at (0.945, 5.197, -1.032)
H13: at (2.681, -5.037, 4.185)
H14: at (5.108, -5.062, 1.914)
H15: at (2.142, -6.385, 1.183)
H16: at (4.508, -1.784, -2.970)
H17: at (2.007, 0.393, -3.237)
H18: at (1.413, -2.881, -3.529)
H19: at (5.745, 0.661, 2.444)
H20: at (3.311, 0.786, 4.708)
H21: at (3.177, 2.731, 1.979)
H22: at (-1.848, -1.340, 3.654)
H23: at (-2.252, -3.467, 1.155)
H24: at (-5.234, -2.547, -1.288)
H25: at (-4.464, 3.846, 0.768)
H26: at (-1.593, 3.179, 2.390)
H27: at (-1.308, 5.006, -5.198)
H28: at (-3.925, 3.370, -3.960)